# Calculated bond strengths (gas phase, 298.15 K, some bonds left out, from a machine-learned potential, ±1.9 kJ/mol)

## NCc1cnncn1

bond: radicals formed; bond dissociation enthalpy (kJ/mol)
C-N: [NH2] + [CH2]c1cnncn1; 313.8
C-C: [CH2]N + [c]1cnncn1; 381.5
N-H: [NH]Cc1cnncn1 + [H]; 418.5
C-H: N[CH]c1cnncn1 + [H]; 305.1
C-H: NCc1[c]nncn1 + [H]; 451.9
C-H: NCc1cnn[c]n1 + [H]; 459.4

## NCc1cnnnc1

C-N: [NH2] + [CH2]c1cnnnc1; 308.2
C-C: [CH2]N + [c]1cnnnc1; 397.4
N-H: [NH]Cc1cnnnc1 + [H]; 420.6
C-H: N[CH]c1cnnnc1 + [H]; 324.3
C-H: NCc1[c]nnnc1 + [H]; 444.8

## NCc1cnno1

C-N: [NH2] + [CH2]c1cnno1; 308.2
N-H: [NH]Cc1cnno1 + [H]; 420.8
C-H: N[CH]c1cnno1 + [H]; 327.9
C-H: NCc1[c]nno1 + [H]; 509.8

## NCc1cnon1

C-N: [NH2] + [CH2]c1cnon1; 320.3
C-C: [CH2]N + [c]1cnon1; 436.7
N-H: [NH]Cc1cnon1 + [H]; 421.8
C-H: N[CH]c1cnon1 + [H]; 349.5
C-H: NCc1[c]non1 + [H]; 500.6

## NCc1cnsc1

C-N: [NH2] + [CH2]c1cnsc1; 310.3
C-C: [CH2]N + [c]1cnsc1; 413.1
N-H: [NH]Cc1cnsc1 + [H]; 421.0
C-H: N[CH]c1cnsc1 + [H]; 338.9
C-H: NCc1[c]nsc1 + [H]; 460.6
C-H: NCc1[c]snc1 + [H]; 489.2

## NCc1n[nH]c(O)n1

C-N: [NH2] + [CH2]c1n[nH]c(O)n1; 313.7
C-C: [CH2]N + Oc1n[c]n[nH]1; 432.1
C-O: NCc1n[c][nH]n1 + [OH]; 499.9
N-H: [NH]Cc1n[nH]c(O)n1 + [H]; 417.8
C-H: N[CH]c1n[nH]c(O)n1 + [H]; 336.5
N-H: NCC1=N[N]C(O)=N1 + [H]; 406.9
O-H: NCc1n[nH]c([O])n1 + [H]; 352.6

## NCc1nc(Cl)no1

C-N: [NH2] + [CH2]c1nc(Cl)no1; 319.1
C-C: [CH2]N + Clc1n[c]on1; 446.6
C-Cl: NCc1n[c]no1 + [Cl]; 414.5
N-H: [NH]Cc1nc(Cl)no1 + [H]; 426.1
C-H: N[CH]c1nc(Cl)no1 + [H]; 327.4

## NCc1nc(NB(O)O)c(C=NO)s1

C-N: [NH2] + [CH2]c1nc(NB(O)O)c(C=NO)s1; 308.1
C-C: [CH2]N + ON=Cc1s[c]nc1NB(O)O; 415.1
C-N: NCc1n[c]c(C=NO)s1 + [NH]B(O)O; 523.4
B-N: [NH]c1nc(CN)sc1C=NO + O[B]O; 481.2
B-O: NCc1nc(N[B]O)c(C=NO)s1 + [OH]; 631.9
C-C: NCc1nc(NB(O)O)[c]s1 + [CH]=NO; 510.0
N-O: [N]=Cc1sc(CN)nc1NB(O)O + [OH]; 265.7
N-H: [NH]Cc1nc(NB(O)O)c(C=NO)s1 + [H]; 421.2
C-H: N[CH]c1nc(NB(O)O)c(C=NO)s1 + [H]; 313.2
N-H: NCc1nc([N]B(O)O)c(C=NO)s1 + [H]; 438.8
O-H: NCc1nc(NB([O])O)c(C=NO)s1 + [H]; 507.4
C-H: NCc1nc(NB(O)O)c([C]=NO)s1 + [H]; 435.6
O-H: NCc1nc(NB(O)O)c(C=N[O])s1 + [H]; 369.8